Computed bonds broken and formed (isolated molecules, 298.15 K, bond dissociation enthalpies in kcal/mol, ±0.6 kcal/mol)

O=C(CCc1ccccc1)ON=CCCO + [H][H] -> O=C(O)CCc1ccccc1 + N=CCCO: ΔH -44.7 kcal/mol
  broken: O-N in O=C(CCc1ccccc1)ON=CCCO 52.3, H-H in [H][H] 104.1
  formed: O-H in O=C(O)CCc1ccccc1 109.7, N-H in N=CCCO 91.4

O=C(CCc1ccccc1)ON=CS + ClCl -> O=C(CCc1ccccc1Cl)ON=CS + Cl: ΔH -27.2 kcal/mol
  broken: C-H in O=C(CCc1ccccc1)ON=CS 113.3, Cl-Cl in ClCl 57.8
  formed: C-Cl in O=C(CCc1ccccc1Cl)ON=CS 95.3, H-Cl in Cl 103.0

O=C(CCl)ON=CC1CO1 + [H][H] -> C=NOC(=O)CCl + C1CO1: ΔH -2.4 kcal/mol
  broken: C-C in O=C(CCl)ON=CC1CO1 102.6, H-H in [H][H] 104.1
  formed: C-H in C=NOC(=O)CCl 105.2, C-H in C1CO1 103.9

O=C(CO)ON=COC(F)(F)F + N -> NOC(F)(F)F + C=NOC(=O)CO: ΔH 38.0 kcal/mol
  broken: O-C in O=C(CO)ON=COC(F)(F)F 103.1, N-H in N 107.2
  formed: O-N in NOC(F)(F)F 66.6, C-H in C=NOC(=O)CO 105.7